Molecules relaxed and distorted: calculated positions (pm); atoms in the order of the SMILES, hydrogens last

# COC(=O)C/C(O)=C\CC#N

Relaxed:
atom,x (pm),y (pm),z (pm)
C1,341.8,-49.9,-46.9
O2,203.8,-86.6,-31.5
C3,138.6,-19.9,63.0
O4,189.4,65.4,132.4
C5,-5.1,-64.5,75.9
C6,-98.4,52.0,95.0
O7,-65.5,137.1,195.6
C8,-210.8,73.7,26.0
C9,-266.1,-14.8,-81.9
C10,-248.7,43.4,-215.6
N11,-233.8,89.7,-320.5
H12,380.3,-115.1,-124.3
H13,349.3,54.3,-76.8
H14,395.2,-64.7,46.6
H15,-31.3,-124.6,-10.4
H16,-9.6,-128.0,164.8
H17,30.7,133.8,207.1
H18,-267.0,162.7,50.5
H19,-372.9,-30.7,-66.6
H20,-220.0,-113.3,-82.3

61 zJ higher:
atom,x (pm),y (pm),z (pm)
C1,341.6,-54.1,-46.7
O2,208.8,-86.2,-31.2
C3,136.8,-20.8,64.5
O4,190.6,64.3,132.3
C5,-3.2,-61.8,79.5
C6,-97.0,52.1,93.5
O7,-65.8,136.7,195.0
C8,-213.3,70.3,25.3
C9,-266.5,-15.7,-84.8
C10,-249.5,44.3,-216.7
N11,-233.3,89.6,-319.6
H12,379.8,-114.3,-125.7
H13,348.0,54.3,-77.9
H14,394.8,-63.2,46.3
H15,-30.4,-123.2,-10.6
H16,-7.8,-125.2,166.3
H17,30.0,132.7,210.4
H18,-268.3,161.5,49.1
H19,-369.8,-34.9,-67.5
H20,-222.9,-109.6,-79.6

# OC/C=C\OCB(O)O

Relaxed:
atom,x (pm),y (pm),z (pm)
O1,47.4,93.2,254.5
C2,-85.7,125.4,216.2
C3,-162.7,6.7,165.8
C4,-124.1,-60.7,57.6
O5,-12.7,-22.5,-11.6
C6,18.2,-102.4,-126.5
B7,135.9,-32.3,-205.6
O8,183.3,89.2,-168.6
O9,188.0,-97.0,-312.8
H10,86.0,44.3,181.4
H11,-84.7,203.6,139.5
H12,-133.1,166.7,304.8
H13,-250.1,-28.3,218.6
H14,-175.4,-148.1,19.6
H15,-70.2,-110.9,-190.4
H16,45.8,-203.4,-95.3
H17,136.3,123.0,-91.9
H18,257.6,-46.4,-355.3

52 zJ higher:
atom,x (pm),y (pm),z (pm)
O1,47.4,93.2,254.5
C2,-81.0,121.3,207.2
C3,-162.7,6.7,165.8
C4,-124.1,-60.7,57.6
O5,-12.7,-22.5,-11.6
C6,18.2,-102.4,-126.5
B7,135.9,-32.3,-205.6
O8,183.3,89.2,-168.6
O9,188.0,-97.0,-312.8
H10,86.0,44.3,181.4
H11,-84.7,203.6,139.5
H12,-133.1,166.7,304.8
H13,-250.1,-28.3,218.6
H14,-175.4,-148.1,19.6
H15,-70.2,-110.9,-190.4
H16,45.8,-203.4,-95.3
H17,136.3,123.0,-91.9
H18,257.6,-46.4,-355.3